Computed bond lengths and angles (gas phase, atoms numbered as in the SMILES, hydrogens last):

COCC[C@@H]1CC[C@@H](C(=O)Oc2sccc2C)[C@@H](P(C)C)OC1:

bond     length (Å)
C1-O2    1.408
O2-C3    1.411
C3-C4    1.514
C4-C5    1.529
C5-C6    1.526
C6-C7    1.528
C7-C8    1.528
C8-C9    1.508
C9=O10   1.196
C9-O11   1.372
O11-C12  1.378
C12:S13  1.720
S13:C14  1.714
C14:C15  1.364
C15:C16  1.427
C16-C17  1.495
C8-C18   1.557
C18-P19  1.865
P19-C20  1.834
P19-C21  1.834
C18-O22  1.410
O22-C23  1.422
C23-C5   1.521
C16:C12  1.361
C1-H24   1.094
C1-H25   1.086
C1-H26   1.095
C3-H27   1.097
C3-H28   1.097
C4-H29   1.092
C4-H30   1.095
C5-H31   1.093
C6-H32   1.091
C6-H33   1.097
C7-H34   1.090
C7-H35   1.089
C8-H36   1.094
C14-H37  1.076
C15-H38  1.080
C17-H39  1.090
C17-H40  1.089
C17-H41  1.089
C18-H42  1.099
C20-H43  1.089
C20-H44  1.090
C20-H45  1.089
C21-H46  1.090
C21-H47  1.088
C21-H48  1.090
C23-H49  1.097
C23-H50  1.092

angle       value (degrees)
C1-O2-C3    111.5
O2-C3-C4    108.7
C3-C4-C5    114.2
C4-C5-C6    111.9
C4-C5-C23   108.8
C6-C5-C23   113.1
C5-C6-C7    115.7
C6-C7-C8    112.6
C7-C8-C9    111.8
C7-C8-C18   113.8
C9-C8-C18   109.6
C8-C9-O10   127.0
C8-C9-O11   109.4
O10-C9-O11  123.6

COCC[C@@H]1CC[C@@H](C(=O)Oc2sccc2C)[C@H](P(C)C)OC1:

bond     length (Å)
C1-O2    1.407
O2-C3    1.410
C3-C4    1.513
C4-C5    1.528
C5-C6    1.527
C6-C7    1.527
C7-C8    1.543
C8-C9    1.508
C9=O10   1.202
C9-O11   1.355
O11-C12  1.377
C12:S13  1.727
S13:C14  1.715
C14:C15  1.363
C15:C16  1.424
C16-C17  1.497
C8-C18   1.535
C18-P19  1.869
P19-C20  1.834
P19-C21  1.839
C18-O22  1.418
O22-C23  1.422
C23-C5   1.521
C16:C12  1.366
C1-H24   1.095
C1-H25   1.095
C1-H26   1.086
C3-H27   1.096
C3-H28   1.099
C4-H29   1.092
C4-H30   1.093
C5-H31   1.095
C6-H32   1.092
C6-H33   1.096
C7-H34   1.092
C7-H35   1.091
C8-H36   1.093
C14-H37  1.077
C15-H38  1.080
C17-H39  1.091
C17-H40  1.087
C17-H41  1.089
C18-H42  1.092
C20-H43  1.091
C20-H44  1.088
C20-H45  1.089
C21-H46  1.090
C21-H47  1.090
C21-H48  1.091
C23-H49  1.091
C23-H50  1.095

angle       value (degrees)
C1-O2-C3    111.5
O2-C3-C4    108.2
C3-C4-C5    113.8
C4-C5-C6    111.7
C4-C5-C23   109.0
C6-C5-C23   112.4
C5-C6-C7    116.0
C6-C7-C8    113.4
C7-C8-C9    107.3
C7-C8-C18   112.8
C9-C8-C18   109.7
C8-C9-O10   126.1
C8-C9-O11   110.3
O10-C9-O11  123.5

CCC1=CCC[C@@H]1Br:

bond    length (Å)
C1-C2   1.520
C2-C3   1.493
C3=C4   1.339
C4-C5   1.503
C5-C6   1.535
C6-C7   1.525
C7-Br8  1.986
C7-C3   1.497
C1-H9   1.090
C1-H10  1.088
C1-H11  1.090
C2-H12  1.094
C2-H13  1.093
C4-H14  1.081
C5-H15  1.089
C5-H16  1.093
C6-H17  1.092
C6-H18  1.086
C7-H19  1.085

angle      value (degrees)
C1-C2-C3   114.2
C2-C3-C4   128.9
C2-C3-C7   121.3
C4-C3-C7   109.8
C3-C4-C5   112.4
C4-C5-C6   102.5
C5-C6-C7   104.5
C6-C7-Br8  110.8
C6-C7-C3   104.6
Br8-C7-C3  108.9

NC[Si@@](CO)(CC(N)=O)c1nonc1F:

bond     length (Å)
N1-C2    1.476
C2-Si3   1.871
Si3-C4   1.877
C4-O5    1.428
Si3-C6   1.876
C6-C7    1.506
C7-N8    1.353
C7=O9    1.225
Si3-C10  1.884
C10:N11  1.309
N11:O12  1.378
O12:N13  1.365
N13:C14  1.293
C14-F15  1.312
C14:C10  1.423
N1-H16   1.013
N1-H17   1.012
C2-H18   1.093
C2-H19   1.095
C4-H20   1.091
C4-H21   1.096
O5-H22   0.967
C6-H23   1.089
C6-H24   1.090
N8-H25   1.005
N8-H26   1.012

angle        value (degrees)
N1-C2-Si3    111.0
C2-Si3-C4    112.1
C2-Si3-C6    109.1
C2-Si3-C10   107.4
C4-Si3-C6    110.4
C4-Si3-C10   111.0
C6-Si3-C10   106.7
Si3-C4-O5    109.5
Si3-C6-C7    109.4
C6-C7-N8     114.9
C6-C7-O9     121.9
N8-C7-O9     123.1
Si3-C10-N11  120.7
Si3-C10-C14  133.7

CC(C)c1cccc(C#N)c1:

bond     length (Å)
C1-C2    1.527
C2-C3    1.528
C2-C4    1.511
C4:C5    1.394
C5:C6    1.392
C6:C7    1.386
C7:C8    1.396
C8-C9    1.435
C9#N10   1.158
C8:C11   1.394
C11:C4   1.394
C1-H12   1.089
C1-H13   1.090
C1-H14   1.091
C2-H15   1.093
C3-H16   1.090
C3-H17   1.091
C3-H18   1.089
C5-H19   1.082
C6-H20   1.080
C7-H21   1.080
C11-H22  1.081

angle      value (degrees)
C1-C2-C3   110.8
C1-C2-C4   111.4
C3-C2-C4   111.3
C2-C4-C5   120.9
C2-C4-C11  120.8
C5-C4-C11  118.3
C4-C5-C6   121.3
C5-C6-C7   120.2
C6-C7-C8   118.9
C7-C8-C9   119.7
C7-C8-C11  120.7
C9-C8-C11  119.6
C8-C9-N10  179.9
C8-C11-C4  120.5